# Bonds broken and formed, computed (isolated molecules, 298.15 K, bond dissociation enthalpies in kJ/mol, ±1.9 kJ/mol)

CC(Br)CCC=O + methane (C) → bromomethane (CBr) + CCCCC=O: ΔH 34.4 kJ/mol
  broken: Br-C in CC(Br)CCC=O 302.5, C-H in methane (C) 438.0
  formed: Br-C in bromomethane (CBr) 293.5, C-H in CCCCC=O 412.6